Computed reaction enthalpies from bond strengths (isolated molecules, 298.15 K, bond dissociation enthalpies in kcal/mol, ±0.6 kcal/mol):

CC(=O)N(C)Cc1cccs1 + hydrogen chloride (Cl) -> 2-chlorothiophene (Clc1cccs1) + CC(=O)N(C)C; broken C-C in CC(=O)N(C)Cc1cccs1 99.9, Cl-H in hydrogen chloride (Cl) 103.0; formed C-Cl in 2-chlorothiophene (Clc1cccs1) 97.8, C-H in CC(=O)N(C)C 91.7; ΔH 202.9 - 189.5 = 13.4 kcal/mol

CN(C)c1cc2cccc(C#N)c2[nH]1 + hydrogen fluoride (F) -> N#Cc1cccc2cc(F)[nH]c12 + dimethylamine (CNC); broken C-N in CN(C)c1cc2cccc(C#N)c2[nH]1 103.9, F-H in hydrogen fluoride (F) 136.3; formed C-F in N#Cc1cccc2cc(F)[nH]c12 129.7, N-H in dimethylamine (CNC) 93.8; ΔH 240.2 - 223.5 = 16.7 kcal/mol

CC(=O)NCS(=O)(=O)NCC(F)(F)F + hydrogen peroxide (OO) -> ONCC(F)(F)F + CC(=O)NCS(=O)(=O)O; broken N-S in CC(=O)NCS(=O)(=O)NCC(F)(F)F 74.9, O-O in hydrogen peroxide (OO) 50.1; formed N-O in ONCC(F)(F)F 62.8, S-O in CC(=O)NCS(=O)(=O)O 92.3; ΔH 125.0 - 155.1 = -30.1 kcal/mol